Computed vibrations (gas phase, harmonic)

CN(c1ccnnn1)[C@@H]1CC[C@@H]2C[C@H]3CC[C@H]3[C@@H]2CCN1, C16H25N5

Frequencies (harmonic, cm-1): 26, 34, 50, 73, 104, 114, 129, 151, 169, 175, 200, 216, 266, 287, 305, 319, 333, 350, 370, 390, 394, 433, 456, 502, 518, 536, 563, 623, 648, 682, 683, 692, 734, 769, 787, 794, 798, 834, 837, 852, 864, 900, 906, 933, 949, 958, 971, 979, 992, 998, 1012, 1020, 1024, 1045, 1056, 1064, 1082, 1085, 1087, 1100, 1123, 1143, 1146, 1156, 1169, 1173, 1184, 1188, 1208, 1222, 1226, 1245, 1246, 1259, 1269, 1272, 1282, 1291, 1299, 1308, 1322, 1327, 1339, 1346, 1361, 1364, 1373, 1392, 1396, 1400, 1402, 1412, 1423, 1451, 1476, 1481, 1483, 1494, 1495, 1497, 1503, 1505, 1509, 1520, 1526, 1580, 1630, 3004, 3010, 3012, 3014, 3028, 3032, 3040, 3048, 3057, 3058, 3060, 3064, 3065, 3073, 3081, 3082, 3083, 3092, 3109, 3126, 3138, 3162, 3193, 3228, 3527
Zero-point energy: 11.036 eV
Entropy at 298.15 K (vibrations below 60 cm^-1 counted as 60): 576.0 J/(mol K)
Rotational constants (GHz): 0.629, 0.165, 0.145

CN(c1ccnnn1)[C@@H]1OCS[C@H]2CCNC[C@@H]21, C11H17N5OS

Frequencies (harmonic, cm-1): 35, 39, 70, 98, 139, 143, 174, 180, 243, 264, 278, 306, 322, 342, 357, 368, 369, 373, 438, 461, 482, 513, 542, 558, 622, 683, 719, 738, 758, 794, 807, 818, 837, 850, 902, 927, 958, 974, 988, 999, 1008, 1014, 1038, 1049, 1077, 1090, 1105, 1119, 1126, 1150, 1154, 1163, 1182, 1187, 1197, 1249, 1258, 1262, 1282, 1292, 1323, 1331, 1332, 1341, 1358, 1365, 1386, 1393, 1406, 1427, 1437, 1462, 1483, 1486, 1495, 1503, 1504, 1508, 1512, 1529, 1582, 1625, 2933, 2940, 3020, 3030, 3043, 3047, 3059, 3081, 3091, 3099, 3102, 3105, 3138, 3166, 3195, 3233, 3546
Zero-point energy: 7.940 eV
Entropy at 298.15 K (vibrations below 60 cm^-1 counted as 60): 521.7 J/(mol K)
Rotational constants (GHz): 0.671, 0.269, 0.223

CN(c1ccnnn1)[C@@H]1OCS[C@H]2CCNC[C@H]21, C11H17N5OS

Frequencies (harmonic, cm-1): 28, 46, 60, 128, 135, 144, 162, 189, 192, 226, 278, 303, 314, 344, 358, 367, 387, 422, 428, 489, 490, 526, 560, 567, 621, 678, 683, 733, 772, 797, 824, 844, 855, 876, 898, 922, 932, 965, 989, 1001, 1018, 1024, 1036, 1048, 1068, 1079, 1099, 1103, 1121, 1152, 1153, 1159, 1177, 1181, 1206, 1239, 1250, 1259, 1274, 1291, 1320, 1327, 1335, 1345, 1347, 1355, 1381, 1398, 1413, 1424, 1432, 1457, 1480, 1481, 1485, 1489, 1493, 1502, 1514, 1532, 1580, 1626, 2944, 2951, 3019, 3038, 3053, 3060, 3064, 3083, 3090, 3092, 3105, 3133, 3137, 3168, 3192, 3212, 3537
Zero-point energy: 7.939 eV
Entropy at 298.15 K (vibrations below 60 cm^-1 counted as 60): 522.6 J/(mol K)
Rotational constants (GHz): 0.712, 0.263, 0.223

CN(c1ccnnn1)c1ncccc1Br, C9H8BrN5

Frequencies (harmonic, cm-1): 36, 61, 81, 94, 111, 135, 160, 238, 262, 289, 327, 362, 384, 449, 464, 507, 565, 589, 627, 680, 683, 780, 794, 796, 809, 845, 920, 963, 998, 1000, 1014, 1038, 1046, 1082, 1091, 1124, 1144, 1153, 1161, 1189, 1247, 1272, 1288, 1362, 1393, 1434, 1462, 1470, 1482, 1493, 1527, 1578, 1602, 1606, 1629, 3061, 3146, 3179, 3186, 3198, 3206, 3220, 3221
Zero-point energy: 4.545 eV
Entropy at 298.15 K (vibrations below 60 cm^-1 counted as 60): 482.0 J/(mol K)
Rotational constants (GHz): 0.706, 0.383, 0.303

CN(c1ccns1)[C@@H]1CNCc2ccccc21, C13H15N3S

Frequencies (harmonic, cm-1): 37, 53, 65, 94, 144, 156, 182, 192, 222, 259, 316, 322, 354, 390, 426, 442, 474, 514, 533, 560, 591, 611, 622, 687, 721, 734, 754, 756, 762, 808, 816, 839, 883, 898, 921, 946, 949, 969, 1003, 1010, 1036, 1056, 1067, 1079, 1132, 1146, 1149, 1163, 1175, 1197, 1223, 1228, 1243, 1279, 1282, 1292, 1319, 1331, 1344, 1360, 1374, 1408, 1426, 1455, 1484, 1490, 1492, 1495, 1500, 1507, 1517, 1534, 1569, 1633, 1657, 2928, 2933, 3019, 3052, 3079, 3082, 3095, 3153, 3169, 3174, 3190, 3192, 3207, 3239, 3546
Zero-point energy: 7.173 eV
Entropy at 298.15 K (vibrations below 60 cm^-1 counted as 60): 502.4 J/(mol K)
Rotational constants (GHz): 0.996, 0.252, 0.232

CN(c1ccoc1NC(=O)n1cnnc1)c1ccnc2nscc12, C14H11N7O2S

Frequencies (harmonic, cm-1): 22, 31, 41, 55, 59, 71, 97, 132, 143, 164, 185, 193, 226, 248, 268, 293, 307, 327, 345, 386, 408, 444, 486, 494, 505, 535, 553, 555, 610, 624, 628, 650, 673, 690, 709, 751, 758, 763, 771, 810, 815, 817, 841, 870, 870, 871, 880, 891, 909, 919, 945, 980, 985, 1012, 1056, 1067, 1085, 1106, 1145, 1153, 1169, 1187, 1193, 1219, 1232, 1261, 1287, 1304, 1332, 1335, 1356, 1376, 1380, 1392, 1420, 1458, 1473, 1497, 1514, 1526, 1532, 1536, 1550, 1551, 1576, 1633, 1690, 1801, 3031, 3115, 3147, 3162, 3222, 3241, 3255, 3262, 3291, 3295, 3601
Zero-point energy: 6.858 eV
Entropy at 298.15 K (vibrations below 60 cm^-1 counted as 60): 602.9 J/(mol K)
Rotational constants (GHz): 0.292, 0.246, 0.185